Calculated bond dissociation enthalpy by substituent (gas phase, 298.15 K, from a machine-learned potential, ±2 kJ/mol):

substituent      molecule                         product                                  bond dissociation enthalpy (kJ/mol)
formyl           O=CC(CO)NC(=O)c1ccccc1           O=C[C](CO)NC(=O)c1ccccc1 + [H]           332
vinyl            C=CC(CO)NC(=O)c1ccccc1           C=C[C](CO)NC(=O)c1ccccc1 + [H]           334
acetyl           CC(=O)C(CO)NC(=O)c1ccccc1        CC(=O)[C](CO)NC(=O)c1ccccc1 + [H]        340
ethynyl          C#CC(CO)NC(=O)c1ccccc1           C#C[C](CO)NC(=O)c1ccccc1 + [H]           347
methoxycarbonyl  COC(=O)C(CO)NC(=O)c1ccccc1       COC(=O)[C](CO)NC(=O)c1ccccc1 + [H]       350
phenyl           O=C(NC(CO)c1ccccc1)c1ccccc1      O=C(N[C](CO)c1ccccc1)c1ccccc1 + [H]      351
cyano            N#CC(CO)NC(=O)c1ccccc1           N#C[C](CO)NC(=O)c1ccccc1 + [H]           357
carboxy          O=C(NC(CO)C(=O)O)c1ccccc1        O=C(O)[C](CO)NC(=O)c1ccccc1 + [H]        361
nitro            O=C(NC(CO)[N+](=O)[O-])c1ccccc1  O=C(N[C](CO)[N+](=O)[O-])c1ccccc1 + [H]  367
carbamoyl        NC(=O)C(CO)NC(=O)c1ccccc1        NC(=O)[C](CO)NC(=O)c1ccccc1 + [H]        369
mercapto         O=C(NC(S)CO)c1ccccc1             O=C(N[C](S)CO)c1ccccc1 + [H]             379
methylthio       CSC(CO)NC(=O)c1ccccc1            CS[C](CO)NC(=O)c1ccccc1 + [H]            379
dimethylamino    CN(C)C(CO)NC(=O)c1ccccc1         CN(C)[C](CO)NC(=O)c1ccccc1 + [H]         380
tert-butyl       CC(C)(C)C(CO)NC(=O)c1ccccc1      CC(C)(C)[C](CO)NC(=O)c1ccccc1 + [H]      382
acetamido        CC(=O)NC(CO)NC(=O)c1ccccc1       CC(=O)N[C](CO)NC(=O)c1ccccc1 + [H]       384
amino            NC(CO)NC(=O)c1ccccc1             N[C](CO)NC(=O)c1ccccc1 + [H]             384
ethyl            CCC(CO)NC(=O)c1ccccc1            CC[C](CO)NC(=O)c1ccccc1 + [H]            385
cyclopropyl      O=C(NC(CO)C1CC1)c1ccccc1         O=C(N[C](CO)C1CC1)c1ccccc1 + [H]         385
aminomethyl      NCC(CO)NC(=O)c1ccccc1            NC[C](CO)NC(=O)c1ccccc1 + [H]            386
methyl           CC(CO)NC(=O)c1ccccc1             C[C](CO)NC(=O)c1ccccc1 + [H]             386
methylsulfonyl   CS(=O)(=O)C(CO)NC(=O)c1ccccc1    CS(=O)(=O)[C](CO)NC(=O)c1ccccc1 + [H]    387
isopropyl        CC(C)C(CO)NC(=O)c1ccccc1         CC(C)[C](CO)NC(=O)c1ccccc1 + [H]         388
hydroxymethyl    O=C(NC(CO)CO)c1ccccc1            O=C(N[C](CO)CO)c1ccccc1 + [H]            389
H                O=C(NCCO)c1ccccc1                O=C(N[CH]CO)c1ccccc1 + [H]               390
hydroxy          O=C(NC(O)CO)c1ccccc1             O=C(N[C](O)CO)c1ccccc1 + [H]             392
trifluoromethyl  O=C(NC(CO)C(F)(F)F)c1ccccc1      O=C(N[C](CO)C(F)(F)F)c1ccccc1 + [H]      393
chloro           O=C(NC(Cl)CO)c1ccccc1            O=C(N[C](Cl)CO)c1ccccc1 + [H]            399
bromo            O=C(NC(Br)CO)c1ccccc1            O=C(N[C](Br)CO)c1ccccc1 + [H]            404
methoxy          COC(CO)NC(=O)c1ccccc1            CO[C](CO)NC(=O)c1ccccc1 + [H]            404
fluoro           O=C(NC(F)CO)c1ccccc1             O=C(N[C](F)CO)c1ccccc1 + [H]             405
acetoxy          CC(=O)OC(CO)NC(=O)c1ccccc1       CC(=O)O[C](CO)NC(=O)c1ccccc1 + [H]       416